A relaxed molecule, computed positions (Å). Atoms in the order of the SMILES, hydrogens last

atom x y z
O1 2.45 -0.18 -1.38
C2 1.34 0.29 -1.35
C3 1.07 1.65 -0.75
S4 0.94 2.86 -2.11
C5 0.16 -0.49 -1.92
O6 -1.00 0.30 -2.13
C7 -0.22 -1.60 -0.93
C8 -0.48 -1.07 0.46
C9 0.53 -1.07 1.42
C10 0.31 -0.52 2.68
C11 -0.92 0.04 2.99
C12 -1.94 0.04 2.04
C13 -1.72 -0.51 0.78
H14 0.11 1.67 -0.25
H15 1.87 1.92 -0.07
H16 2.16 2.63 -2.62
H17 0.50 -0.96 -2.85
H18 -0.76 1.04 -2.69
H19 -1.10 -2.10 -1.32
H20 0.60 -2.31 -0.90
H21 1.49 -1.50 1.17
H22 1.11 -0.54 3.41
H23 -1.09 0.46 3.97
H24 -2.90 0.47 2.29
H25 -2.51 -0.49 0.04

Bonds of each atom but hydrogen, with their lengths:
O1: C2 1.21
C2: O1 1.21, C3 1.51, C5 1.53
C3: C2 1.51, S4 1.82, H14 1.08, H15 1.08
S4: C3 1.82, H16 1.34
C5: C2 1.53, O6 1.42, C7 1.54, H17 1.10
O6: C5 1.42, H18 0.96
C7: C5 1.54, C8 1.51, H19 1.08, H20 1.09
C8: C7 1.51, C9 1.39, C13 1.40
C9: C8 1.39, C10 1.39, H21 1.08
C10: C9 1.39, C11 1.39, H22 1.08
C11: C10 1.39, C12 1.39, H23 1.08
C12: C11 1.39, C13 1.39, H24 1.08
C13: C8 1.40, C12 1.39, H25 1.08

Double bond: O1=C2
Aromatic bonds: C8:C9, C8:C13, C9:C10, C10:C11, C11:C12, C12:C13

C5 [C@H]: H17, O6, C7 anticlockwise seen from C2

SMILES: O=C(CS)[C@H](O)Cc1ccccc1